**Deprotonation enthalpies, computed (gas phase, 298.15 K, ±0.5 kcal/mol)**

FCNc1cccc(C2CC2)c1:

ion formed,atom,deprotonation enthalpy (kcal/mol)
FC[N-]c1cccc(C2CC2)c1,N,357.4

FCNc1cccc(Cc2ccccc2)c1:

ion formed,atom,deprotonation enthalpy (kcal/mol)
FC[N-]c1cccc(Cc2ccccc2)c1,N,355.5

FCNc1cccc(Cl)c1:

ion formed,atom,deprotonation enthalpy (kcal/mol)
FC[N-]c1cccc(Cl)c1,N,351.3